Proton affinities of CSC1CCC(C(C)=O)C1CCO (calculated, isolated molecules, 298.15 K, ±2 kJ/mol):

ion formed	atom	proton affinity (kJ/mol)
CSC1CCC(C(C)=O)C1CC[OH2+]	O	897
C[SH+]C1CCC(C(C)=O)C1CCO	S	888
CSC1CCC(C(C)=[OH+])C1CCO	O	880